Heats of reaction (computed, gas phase, 298.15 K, ±3 kJ/mol):

{"reaction": "CC(=O)Oc1cc(S(C)(=O)=O)[nH]n1 + C (methane) = CC (ethane) + CS(=O)(=O)c1cc(OC=O)n[nH]1", "heat_of_reaction_kj_per_mol": 44.8}
{"reaction": "CC(=O)Oc1cc(S(C)(=O)=O)[nH]n1 + ClCl (chlorine) = CC(=O)Oc1cc(S(=O)(=O)CCl)[nH]n1 + Cl (hydrogen chloride)", "heat_of_reaction_kj_per_mol": -95.3}
{"reaction": "CC(=O)Oc1cc(S(C)(=O)=O)[nH]n1 + O (water) = CC(=O)O (acetic acid) + CS(=O)(=O)c1cc(O)n[nH]1", "heat_of_reaction_kj_per_mol": -16.4}
{"reaction": "CC(=O)Oc1cc(S(C)(=O)=O)[nH]n1 + O[N+](=O)[O-] (nitric acid) = CC(=O)Oc1n[nH]c(S(C)(=O)=O)c1[N+](=O)[O-] + O (water)", "heat_of_reaction_kj_per_mol": -99.6}
{"reaction": "CC(=O)Oc1cc([N+](=O)[O-])n[nH]1 + O[N+](=O)[O-] (nitric acid) = CC(=O)Oc1[nH]nc([N+](=O)[O-])c1[N+](=O)[O-] + O (water)", "heat_of_reaction_kj_per_mol": -70.3}
{"reaction": "CC(=O)Oc1cc([N+](=O)[O-])n[nH]1 + C (methane) = CC (ethane) + O=COc1cc([N+](=O)[O-])n[nH]1", "heat_of_reaction_kj_per_mol": 47.6}
{"reaction": "CC(=O)Oc1cc([N+](=O)[O-])n[nH]1 + O (water) = CC(=O)O (acetic acid) + O=[N+]([O-])c1cc(O)[nH]n1", "heat_of_reaction_kj_per_mol": -5.4}
{"reaction": "CC(=O)Oc1cc([N+](=O)[O-])n[nH]1 + ClCl (chlorine) = CC(=O)Oc1[nH]nc([N+](=O)[O-])c1Cl + Cl (hydrogen chloride)", "heat_of_reaction_kj_per_mol": -88.8}
{"reaction": "CC(=O)c1cc(-c2ccc(N)cc2)[nH]n1 + ClCl (chlorine) = CC(=O)c1n[nH]c(-c2ccc(N)cc2)c1Cl + Cl (hydrogen chloride)", "heat_of_reaction_kj_per_mol": -100.3}
{"reaction": "CC(=O)c1cc(-c2ccc(N)cc2)[nH]n1 + O[N+](=O)[O-] (nitric acid) = CC(=O)c1n[nH]c(-c2ccc(N)cc2)c1[N+](=O)[O-] + O (water)", "heat_of_reaction_kj_per_mol": -89.0}
{"reaction": "CC(=O)c1cc(-c2ccc(N)cc2)[nH]n1 + ClCl (chlorine) = CC(=O)c1cc(-c2ccc(N)c(Cl)c2)[nH]n1 + Cl (hydrogen chloride)", "heat_of_reaction_kj_per_mol": -125.9}
{"reaction": "CC(=O)c1cc(-c2ccc(N)cc2)[nH]n1 + NO (hydroxylamine) = CC(=NO)c1cc(-c2ccc(N)cc2)[nH]n1 + O (water)", "heat_of_reaction_kj_per_mol": -39.8}
{"reaction": "CC(=O)c1cc(-c2ccccc2)[nH]n1 + ClCl (chlorine) = CC(=O)c1cc(-c2ccc(Cl)cc2)[nH]n1 + Cl (hydrogen chloride)", "heat_of_reaction_kj_per_mol": -121.0}
{"reaction": "CC(=O)c1cc(-c2ccccc2)[nH]n1 + [H][H] (hydrogen) = CC(O)c1cc(-c2ccccc2)[nH]n1", "heat_of_reaction_kj_per_mol": -50.1}
{"reaction": "CC(=O)c1cc(-c2ccccc2)[nH]n1 + CN (methylamine) = CN=C(C)c1cc(-c2ccccc2)[nH]n1 + O (water)", "heat_of_reaction_kj_per_mol": -4.1}
{"reaction": "CC(=O)c1cc(Br)n[nH]1 + CO (methanol) = COC(C)(O)c1cc(Br)n[nH]1", "heat_of_reaction_kj_per_mol": -28.6}
{"reaction": "CC(=O)c1cc(Br)n[nH]1 + O (water) = CC(O)(O)c1cc(Br)n[nH]1", "heat_of_reaction_kj_per_mol": -10.0}
{"reaction": "CC(=O)c1cc(Br)n[nH]1 + ClCl (chlorine) = CC(=O)c1[nH]nc(Br)c1Cl + Cl (hydrogen chloride)", "heat_of_reaction_kj_per_mol": -104.4}
{"reaction": "CC(=O)c1cc(Br)n[nH]1 + O[N+](=O)[O-] (nitric acid) = CC(=O)c1[nH]nc(Br)c1[N+](=O)[O-] + O (water)", "heat_of_reaction_kj_per_mol": -84.1}
{"reaction": "CC(=O)c1cc(C#N)n[nH]1 + C (methane) = CC (ethane) + N#Cc1cc(C=O)[nH]n1", "heat_of_reaction_kj_per_mol": 46.5}
{"reaction": "CC(=O)c1cc(C#N)n[nH]1 + ClCl (chlorine) = N#Cc1cc(C(=O)CCl)[nH]n1 + Cl (hydrogen chloride)", "heat_of_reaction_kj_per_mol": -95.8}
{"reaction": "CC(=O)c1cc(C#N)n[nH]1 + CN (methylamine) = CN=C(C)c1cc(C#N)n[nH]1 + O (water)", "heat_of_reaction_kj_per_mol": -11.7}
{"reaction": "CC(=O)c1cc(C#N)n[nH]1 + O (water) = CC(=O)c1cc(C(N)=O)n[nH]1", "heat_of_reaction_kj_per_mol": -97.2}